# Enthalpies of homolysis of C#CCC1(C(=O)OC(Cl)OCS(C)(=O)=O)CCCO1, computed (isolated molecules, 298.15 K, from a machine-learned potential, ±0.03 eV)

bond: radicals formed; enthalpy of homolysis (eV)
- C-H: [C]#CCC1(C(=O)OC(Cl)OCS(C)(=O)=O)CCCO1 + hydrogen atom, [H]; 5.805
- C-C: [C]#C + [CH2]C1(C(=O)OC(Cl)OCS(C)(=O)=O)CCCO1; 5.461
- C-H: C#CCC1(C(=O)OC(Cl)OCS([CH2])(=O)=O)CCCO1 + hydrogen atom, [H]; 4.549
- C-H: C#CCC1(C(=O)OC(Cl)OCS(C)(=O)=O)[CH]CCO1 + hydrogen atom, [H]; 4.321
- C-H: C#CCC1(C(=O)O[C](Cl)OCS(C)(=O)=O)CCCO1 + hydrogen atom, [H]; 4.286
- C-O: C#CCC1([C]=O)CCCO1 + CS(=O)(=O)COC([O])Cl; 4.275
- C-H: C#CCC1(C(=O)OC(Cl)O[CH]S(C)(=O)=O)CCCO1 + hydrogen atom, [H]; 4.274
- C-H: C#CCC1(C(=O)OC(Cl)OCS(C)(=O)=O)C[CH]CO1 + hydrogen atom, [H]; 4.270
- C-H: C#CCC1(C(=O)OC(Cl)OCS(C)(=O)=O)CC[CH]O1 + hydrogen atom, [H]; 4.149
- C-O: C#CCC1(C(=O)O[CH]Cl)CCCO1 + CS(=O)(=O)C[O]; 3.985
- C-O: C#CCC1(C([O])=O)CCCO1 + CS(=O)(=O)CO[CH]Cl; 3.922
- C-H: C#C[CH]C1(C(=O)OC(Cl)OCS(C)(=O)=O)CCCO1 + hydrogen atom, [H]; 3.922
- C-O: C#CCC1(C(=O)OC([O])Cl)CCCO1 + [CH2]S(C)(=O)=O; 3.877
- C-C: C#CC[C]1CCCO1 + CS(=O)(=O)COC(Cl)O[C]=O; 3.868
- C-Cl: C#CCC1(C(=O)O[CH]OCS(C)(=O)=O)CCCO1 + chlorine atom, [Cl]; 3.631
- C-S: C#CCC1(C(=O)OC(Cl)OC[S](=O)=O)CCCO1 + methyl radical, [CH3]; 3.133
- C-S: C#CCC1(C(=O)OC(Cl)O[CH2])CCCO1 + C[S](=O)=O; 2.984
- C-C: C#C[CH2] + CS(=O)(=O)COC(Cl)OC(=O)[C]1CCCO1; 2.799